# Bonds broken and formed, calculated (isolated molecules, 298.15 K, bond dissociation enthalpies in kJ/mol, machine-learned potential, ±2 kJ/mol)

CC(C)(C)C1CCC(C(=O)O)CC1 + S -> CC(C)(C)C1CCC(S)CC1 + O=CO: ΔH 39 kJ/mol
  broken: C-C in CC(C)(C)C1CCC(C(=O)O)CC1 386, S-H in S 380
  formed: C-S in CC(C)(C)C1CCC(S)CC1 315, C-H in O=CO 412